# Computed reaction thermochemistry (gas phase, 298.15 K, ±1.8 kJ/mol)

| reaction | type | reaction enthalpy (kJ/mol) | Gibbs energy of reaction (kJ/mol) |
| --- | --- | --- | --- |
| NC(Br)CO + C = CC(N)Br + CO | exchange of groups with methane | 27.1 | 18.0 |